Computed vibrations (isolated molecules, harmonic)

**C=C[C@H](CCl)N/C=C\CF, C7H11ClFN**

Harmonic vibrations (cm^-1): 39, 44, 50, 87, 122, 142, 191, 254, 272, 348, 429, 517, 519, 552, 649, 667, 707, 751, 756, 883, 940, 958, 962, 971, 1010, 1015, 1022, 1062, 1082, 1169, 1189, 1228, 1264, 1282, 1302, 1325, 1344, 1349, 1398, 1439, 1451, 1481, 1507, 1524, 1696, 1702, 3003, 3046, 3083, 3123, 3148, 3153, 3163, 3164, 3216, 3251, 3559
Zero-point energy: 108.0 kcal/mol
Entropy at 298.15 K (vibrations below 60 cm^-1 counted as 60): 447.7 J/(mol K)
Rotational constants (GHz): 1.350, 0.713, 0.619

**c1cnnc(OC[C@]23CCCCCC[C@@H]2CCCC3)c1, C17H26N2O**

Harmonic vibrations (cm^-1): 21, 35, 65, 82, 88, 110, 176, 181, 200, 208, 227, 230, 267, 277, 322, 339, 352, 371, 388, 396, 433, 463, 475, 480, 500, 546, 553, 578, 628, 636, 701, 754, 776, 798, 812, 827, 834, 853, 859, 871, 885, 909, 934, 938, 944, 970, 983, 999, 1005, 1018, 1021, 1030, 1051, 1061, 1072, 1081, 1093, 1111, 1114, 1118, 1131, 1142, 1162, 1178, 1181, 1184, 1211, 1219, 1241, 1257, 1259, 1277, 1289, 1297, 1306, 1315, 1326, 1334, 1342, 1366, 1372, 1374, 1379, 1383, 1387, 1394, 1394, 1399, 1403, 1406, 1418, 1430, 1479, 1482, 1488, 1490, 1493, 1494, 1495, 1497, 1504, 1510, 1512, 1534, 1599, 1640, 2979, 3012, 3012, 3013, 3015, 3021, 3023, 3026, 3032, 3035, 3041, 3058, 3062, 3064, 3066, 3071, 3072, 3075, 3076, 3078, 3083, 3091, 3130, 3193, 3206, 3220
Zero-point energy: 258.4 kcal/mol
Entropy at 298.15 K (vibrations below 60 cm^-1 counted as 60): 562.4 J/(mol K)
Rotational constants (GHz): 0.476, 0.227, 0.184

**OCCc1cc(C(F)(F)F)no1, C6H6F3NO2**

Harmonic vibrations (cm^-1): 16, 30, 99, 112, 159, 178, 291, 307, 364, 403, 415, 427, 491, 561, 589, 643, 704, 737, 762, 816, 867, 934, 970, 992, 1013, 1070, 1098, 1116, 1192, 1205, 1217, 1233, 1242, 1336, 1362, 1396, 1434, 1468, 1495, 1518, 1544, 1652, 3020, 3058, 3113, 3114, 3286, 3826
Zero-point energy: 78.5 kcal/mol
Entropy at 298.15 K (vibrations below 60 cm^-1 counted as 60): 434.3 J/(mol K)
Rotational constants (GHz): 2.599, 0.433, 0.408

**CNc1cnc2cnc(OC)c(OC)c2c1, C11H13N3O2**

Harmonic vibrations (cm^-1): 52, 67, 87, 118, 135, 142, 162, 173, 205, 211, 217, 267, 293, 327, 354, 387, 407, 426, 474, 482, 513, 576, 608, 632, 648, 710, 730, 739, 807, 819, 876, 907, 923, 948, 1001, 1026, 1084, 1097, 1154, 1164, 1179, 1182, 1184, 1201, 1225, 1235, 1262, 1304, 1313, 1346, 1374, 1421, 1451, 1461, 1469, 1475, 1494, 1495, 1497, 1510, 1514, 1516, 1521, 1534, 1552, 1607, 1645, 1663, 3006, 3028, 3055, 3084, 3112, 3128, 3134, 3145, 3152, 3164, 3185, 3221, 3627
Zero-point energy: 146.7 kcal/mol
Entropy at 298.15 K (vibrations below 60 cm^-1 counted as 60): 508.8 J/(mol K)
Rotational constants (GHz): 1.028, 0.353, 0.269

**N=C(Cc1ccccc1)CC(F)(F)F, C10H10F3N**

Harmonic vibrations (cm^-1): 16, 27, 37, 69, 107, 129, 248, 263, 332, 342, 398, 410, 452, 493, 513, 543, 558, 628, 650, 685, 712, 754, 814, 838, 862, 868, 893, 936, 967, 989, 1000, 1008, 1020, 1051, 1076, 1103, 1148, 1173, 1181, 1200, 1221, 1238, 1284, 1304, 1326, 1336, 1365, 1386, 1417, 1470, 1471, 1489, 1535, 1634, 1656, 1703, 3039, 3073, 3089, 3149, 3172, 3175, 3189, 3199, 3210, 3433
Zero-point energy: 115.9 kcal/mol
Entropy at 298.15 K (vibrations below 60 cm^-1 counted as 60): 469.8 J/(mol K)
Rotational constants (GHz): 1.892, 0.301, 0.292